**Conformers of CC(C)/C=C/c1ccc(F)cc1 (computed, gas phase, atoms numbered as in the SMILES, hydrogens last, machine-learned potential, ±0.1 kcal/mol)**

conformer  shape                               relative energy (kcal/mol)
1          C1-C2-C4-C5 118°; C4-C5-C6-C7 167°  0.00
2          C1-C2-C4-C5 123°; C4-C5-C6-C7 165°  0.36